Isomers of C6H7BrO3, computed (gas phase, 298.15 K, ±0.8 kJ/mol):

isomer: relative enthalpy (kJ/mol)
- COC(=O)[C@H](C=O)/C=C/Br: 3.6
- COC(=O)[C@H](C=O)/C=C\Br: 0.0